# Isomers, calculated (gas phase, 298.15 K)

## C11H11F3O2S2 (±0.8 kcal/mol)

{"isomer": "C[S@@](=O)COC(=S)Cc1ccc(C(F)(F)F)cc1", "relative_enthalpy_kcal_per_mol": 49.3}
{"isomer": "O=C(O)CCSSCc1ccc(C(F)(F)F)cc1", "relative_enthalpy_kcal_per_mol": 0.0}
{"isomer": "COC(=O)CSSCc1ccc(C(F)(F)F)cc1", "relative_enthalpy_kcal_per_mol": 12.5}

## C14H15N5O (±0.9 kcal/mol)

{"isomer": "Cc1cc(NN)oc1N(C)c1ccnc2ccncc12", "relative_enthalpy_kcal_per_mol": 21.1}
{"isomer": "CN[C@@H](NCc1ccc2ccccc2c1)c1nnno1", "relative_enthalpy_kcal_per_mol": 31.5}
{"isomer": "c1cc(Cc2c[nH]cn2)cc(CCCc2ncno2)n1", "relative_enthalpy_kcal_per_mol": 0.0}
{"isomer": "O=C(Nc1[nH]ncc1/C=N/C1CCC1)c1ccncc1", "relative_enthalpy_kcal_per_mol": 4.5}
{"isomer": "O=C(c1cccnc1)n1nnnc1/C=C/C1CCCC1", "relative_enthalpy_kcal_per_mol": 24.2}

## C12H12N6O4 (±0.3 kcal/mol)

{"isomer": "N/C(=N/O)c1cccc(C(=O)O[C@@H](N)c2cnnc(O)n2)c1", "relative_enthalpy_kcal_per_mol": 4.6}
{"isomer": "N/C(=N\\O)c1cccc(C(=O)O[C@@H](N)c2cnnc(O)n2)c1", "relative_enthalpy_kcal_per_mol": 0.0}

## C6H6N4O2S (±0.6 kcal/mol)

{"isomer": "ONc1ncc2c(NO)scc2n1", "relative_enthalpy_kcal_per_mol": 79.6}
{"isomer": "NS(=O)(=O)c1cncc2nc[nH]c12", "relative_enthalpy_kcal_per_mol": 0.0}
{"isomer": "O=[N+]([O-])c1nnc2c(n1)SCCC2", "relative_enthalpy_kcal_per_mol": 92.1}
{"isomer": "O=[N+]([O-])NC(=S)Nc1ccncc1", "relative_enthalpy_kcal_per_mol": 78.7}

## C13H18O2 (±0.7 kcal/mol)

{"isomer": "Cc1ccc(CC(=O)OCC(C)C)cc1", "relative_enthalpy_kcal_per_mol": 3.1}
{"isomer": "COc1ccc(CC(=O)CC(C)C)cc1", "relative_enthalpy_kcal_per_mol": 22.9}
{"isomer": "CCCC(=O)O[C@@H](C)Cc1ccccc1", "relative_enthalpy_kcal_per_mol": 2.3}
{"isomer": "CCC(=O)O[C@@H](C)CCc1ccccc1", "relative_enthalpy_kcal_per_mol": 1.9}
{"isomer": "CC(C)COC(=O)CCc1ccccc1", "relative_enthalpy_kcal_per_mol": 3.5}
{"isomer": "CCC(=O)O[C@@H](C)Cc1ccc(C)cc1", "relative_enthalpy_kcal_per_mol": 0.0}
{"isomer": "CC[C@@H](C)OC(=O)CCc1ccccc1", "relative_enthalpy_kcal_per_mol": 1.6}
{"isomer": "CC(C)(C)CC(=O)OCc1ccccc1", "relative_enthalpy_kcal_per_mol": 4.0}

## C10H14O3 (±0.6 kcal/mol)

{"isomer": "CC(=O)[C@@H]1C(=O)OC[C@H]1C1CCC1", "relative_enthalpy_kcal_per_mol": 0.0}
{"isomer": "CC(=O)[C@@H]1COC(=O)[C@H]1C1CCC1", "relative_enthalpy_kcal_per_mol": 1.4}